Conformers of Brc1cccn1/C=C/c1cccnc1, computed (gas phase, atoms numbered as in the SMILES, hydrogens last, ±0.4 kJ/mol):

| conformer | shape | ΔE (kJ/mol) |
| --- | --- | --- |
| 1 | C5-N6-C7-C8 0°; C7-C8-C9-C10 1° | 0.00 |
| 2 | C5-N6-C7-C8 -12°; C7-C8-C9-C10 158° | 1.38 |
| 3 | C5-N6-C7-C8 146°; C7-C8-C9-C10 -19° | 10.27 |
| 4 | C5-N6-C7-C8 180°; C7-C8-C9-C10 180° | 14.61 |